Reaction enthalpies from bond strengths, computed (isolated molecules, 298.15 K, bond dissociation enthalpies in kJ/mol, ±3 kJ/mol):

Nc1ccc(C(C=O)C=C[N+](=O)[O-])cc1 + F → NF + O=CC(C=C[N+](=O)[O-])c1ccccc1: ΔH 245 kJ/mol
  broken: N-C in Nc1ccc(C(C=O)C=C[N+](=O)[O-])cc1 441, F-H in F 570
  formed: N-F in NF 292, C-H in O=CC(C=C[N+](=O)[O-])c1ccccc1 474